**Hydrolysis of the C(=O)-N bond with O by substituent (computed, isolated molecules, 298.15 K, ±0.6 kcal/mol)**

{"substituent": "fluoro", "molecule": "C#CCC(=O)NCF", "product": "C#CCC(=O)O + NCF", "reaction_enthalpy_kcal_per_mol": 4.0}
{"substituent": "chloro", "molecule": "C#CCC(=O)NCCl", "product": "C#CCC(=O)O + NCCl", "reaction_enthalpy_kcal_per_mol": 4.7}
{"substituent": "bromo", "molecule": "C#CCC(=O)NCBr", "product": "C#CCC(=O)O + NCBr", "reaction_enthalpy_kcal_per_mol": 4.7}
{"substituent": "trifluoromethyl", "molecule": "C#CCC(=O)NCC(F)(F)F", "product": "C#CCC(=O)O + NCC(F)(F)F", "reaction_enthalpy_kcal_per_mol": 6.7}
{"substituent": "acetoxy", "molecule": "C#CCC(=O)NCOC(C)=O", "product": "C#CCC(=O)O + CC(=O)OCN", "reaction_enthalpy_kcal_per_mol": 7.8}
{"substituent": "mercapto", "molecule": "C#CCC(=O)NCS", "product": "C#CCC(=O)O + NCS", "reaction_enthalpy_kcal_per_mol": 8.5}
{"substituent": "carboxy", "molecule": "C#CCC(=O)NCC(=O)O", "product": "C#CCC(=O)O + NCC(=O)O", "reaction_enthalpy_kcal_per_mol": 8.7}
{"substituent": "methylthio", "molecule": "C#CCC(=O)NCSC", "product": "C#CCC(=O)O + CSCN", "reaction_enthalpy_kcal_per_mol": 8.9}
{"substituent": "vinyl", "molecule": "C#CCC(=O)NCC=C", "product": "C#CCC(=O)O + C=CCN", "reaction_enthalpy_kcal_per_mol": 9.2}
{"substituent": "formyl", "molecule": "C#CCC(=O)NCC=O", "product": "C#CCC(=O)O + NCC=O", "reaction_enthalpy_kcal_per_mol": 9.3}
{"substituent": "hydroxymethyl", "molecule": "C#CCC(=O)NCCO", "product": "C#CCC(=O)O + NCCO", "reaction_enthalpy_kcal_per_mol": 9.4}
{"substituent": "dimethylamino", "molecule": "C#CCC(=O)NCN(C)C", "product": "C#CCC(=O)O + CN(C)CN", "reaction_enthalpy_kcal_per_mol": 9.5}
{"substituent": "amino", "molecule": "C#CCC(=O)NCN", "product": "C#CCC(=O)O + NCN", "reaction_enthalpy_kcal_per_mol": 9.9}
{"substituent": "H", "molecule": "C#CCC(=O)NC", "product": "C#CCC(=O)O + CN", "reaction_enthalpy_kcal_per_mol": 9.9}
{"substituent": "phenyl", "molecule": "C#CCC(=O)NCc1ccccc1", "product": "C#CCC(=O)O + NCc1ccccc1", "reaction_enthalpy_kcal_per_mol": 10.0}
{"substituent": "cyclopropyl", "molecule": "C#CCC(=O)NCC1CC1", "product": "C#CCC(=O)O + NCC1CC1", "reaction_enthalpy_kcal_per_mol": 10.0}
{"substituent": "methyl", "molecule": "C#CCC(=O)NCC", "product": "C#CCC(=O)O + CCN", "reaction_enthalpy_kcal_per_mol": 10.0}
{"substituent": "ethyl", "molecule": "C#CCC(=O)NCCC", "product": "C#CCC(=O)O + CCCN", "reaction_enthalpy_kcal_per_mol": 10.2}
{"substituent": "aminomethyl", "molecule": "C#CCC(=O)NCCN", "product": "C#CCC(=O)O + NCCN", "reaction_enthalpy_kcal_per_mol": 10.5}
{"substituent": "2-hydroxyethyl", "molecule": "C#CCC(=O)NCCCO", "product": "C#CCC(=O)O + NCCCO", "reaction_enthalpy_kcal_per_mol": 11.7}